Computed enthalpies of homolysis (isolated molecules, 298.15 K, some bonds left out, machine-learned potential, ±2 kJ/mol)

O=C(CCl)Nc1cccc(C2CC2)c1:

bond: radicals formed | enthalpy of homolysis (kJ/mol)
C-Cl: [CH2]C(=O)Nc1cccc(C2CC2)c1 + chlorine atom, [Cl] | 335.5
C-C: O=[C]Nc1cccc(C2CC2)c1 + [CH2]Cl | 356.5
C-N: O=[C]CCl + [NH]c1cccc(C2CC2)c1 | 359.6
C-H: O=C([CH]Cl)Nc1cccc(C2CC2)c1 + hydrogen atom, [H] | 388.7
C-H: O=C(CCl)Nc1cccc([C]2CC2)c1 + hydrogen atom, [H] | 410.9
N-H: O=C(CCl)[N]c1cccc(C2CC2)c1 + hydrogen atom, [H] | 425.3
C-H: O=C(CCl)Nc1cccc(C2[CH]C2)c1 + hydrogen atom, [H] | 452.8
C-H: O=C(CCl)Nc1[c]c(C2CC2)ccc1 + hydrogen atom, [H] | 471.0
C-H: O=C(CCl)Nc1c[c]cc(C2CC2)c1 + hydrogen atom, [H] | 472.0
C-C: O=C(CCl)Nc1c[c]ccc1 + [CH]1CC1 | 473.6
C-H: O=C(CCl)Nc1cc[c]c(C2CC2)c1 + hydrogen atom, [H] | 473.7
C-N: [NH]C(=O)CCl + [c]1cccc(C2CC2)c1 | 475.3
C-H: O=C(CCl)Nc1[c]ccc(C2CC2)c1 + hydrogen atom, [H] | 475.9

C=CNCC(=O)O:

C-N: C=C[NH] + [CH2]C(=O)O | 286.4
C-H: C=CN[CH]C(=O)O + hydrogen atom, [H] | 332.0
C-C: [CH2]NC=C + O=[C]O | 352.3
N-H: C=C[N]CC(=O)O + hydrogen atom, [H] | 372.9
C-N: vinyl radical, [CH]=C + [NH]CC(=O)O | 420.0
C-H: C=[C]NCC(=O)O + hydrogen atom, [H] | 454.1
C-O: C=CNC[C]=O + hydroxyl radical, [OH] | 460.5
C-H: [CH]=CNCC(=O)O + hydrogen atom, [H] | 472.5

OCOO:

O-O: [O]CO + hydroxyl radical, [OH] | 182.0
C-O: [CH2]O + [O]O | 309.6
O-H: [O]OCO + hydrogen atom, [H] | 365.6
O-H: [O]COO + hydrogen atom, [H] | 441.8

CC(C)(C)C1CCC([Si](C)(C)C)CC1:

C-C: tert-butyl radical, C[C](C)C + C[Si](C)(C)C1CC[CH]CC1 | 347.9
C-C: methyl radical, [CH3] + C[C](C)C1CCC([Si](C)(C)C)CC1 | 357.5
C-Si: CC(C)(C)C1CC[CH]CC1 + C[Si](C)C | 365.7
C-Si: C[Si](C)C1CCC(C(C)(C)C)CC1 + methyl radical, [CH3] | 388.0
C-H: CC(C)(C)C1CC[C]([Si](C)(C)C)CC1 + hydrogen atom, [H] | 395.1
C-H: CC(C)(C)[C]1CCC([Si](C)(C)C)CC1 + hydrogen atom, [H] | 407.3
C-H: CC(C)(C)C1C[CH]C([Si](C)(C)C)CC1 + hydrogen atom, [H] | 408.3
C-H: CC(C)(C)C1[CH]CC([Si](C)(C)C)CC1 + hydrogen atom, [H] | 411.4
C-H: [CH2][Si](C)(C)C1CCC(C(C)(C)C)CC1 + hydrogen atom, [H] | 422.8
C-H: [CH2]C(C)(C)C1CCC([Si](C)(C)C)CC1 + hydrogen atom, [H] | 424.7

N#Cc1ccc([SiH2]OCC2CO2)cc1:

Si-H: N#Cc1ccc([SiH]OCC2CO2)cc1 + hydrogen atom, [H] | 391.1
C-H: N#Cc1ccc([SiH2]O[CH]C2CO2)cc1 + hydrogen atom, [H] | 391.6
C-C: [CH2]O[SiH2]c1ccc(C#N)cc1 + [CH]1CO1 | 397.7
C-O: N#Cc1ccc([SiH2][O])cc1 + [CH2]C1CO1 | 399.5
C-Si: N#Cc1cc[c]cc1 + [SiH2]OCC1CO1 | 433.6
C-H: N#Cc1ccc([SiH2]OC[C]2CO2)cc1 + hydrogen atom, [H] | 434.5
C-H: N#Cc1ccc([SiH2]OCC2[CH]O2)cc1 + hydrogen atom, [H] | 435.8
C-H: N#Cc1c[c]c([SiH2]OCC2CO2)cc1 + hydrogen atom, [H] | 469.3
C-H: N#Cc1[c]cc([SiH2]OCC2CO2)cc1 + hydrogen atom, [H] | 477.3
O-Si: N#Cc1ccc([SiH2])cc1 + [O]CC1CO1 | 483.7
C-C: [C]#N + [c]1ccc([SiH2]OCC2CO2)cc1 | 557.7

CC(=O)CCC(=O)c1ccc(Cl)cc1:

C-C: [CH2]C(C)=O + [CH2]C(=O)c1ccc(Cl)cc1 | 338.1
C-C: acetyl radical, C[C]=O + [CH2]CC(=O)c1ccc(Cl)cc1 | 358.2
C-C: methyl radical, [CH3] + O=[C]CCC(=O)c1ccc(Cl)cc1 | 360.5
C-C: [CH2]CC(C)=O + O=[C]c1ccc(Cl)cc1 | 361.6
C-H: CC(=O)[CH]CC(=O)c1ccc(Cl)cc1 + hydrogen atom, [H] | 389.0
C-H: CC(=O)C[CH]C(=O)c1ccc(Cl)cc1 + hydrogen atom, [H] | 392.0
C-H: [CH2]C(=O)CCC(=O)c1ccc(Cl)cc1 + hydrogen atom, [H] | 405.3
C-Cl: CC(=O)CCC(=O)c1cc[c]cc1 + chlorine atom, [Cl] | 405.6
C-C: CC(=O)CC[C]=O + Clc1cc[c]cc1 | 417.9
C-H: CC(=O)CCC(=O)c1[c]cc(Cl)cc1 + hydrogen atom, [H] | 469.1
C-H: CC(=O)CCC(=O)c1c[c]c(Cl)cc1 + hydrogen atom, [H] | 479.0

c1ccc2cc(C3CC3)ccc2c1:

C-H: c1ccc2cc([C]3CC3)ccc2c1 + hydrogen atom, [H] | 405.0
C-H: [CH]1CC1c1ccc2ccccc2c1 + hydrogen atom, [H] | 453.8
C-H: [c]1cc2ccccc2cc1C1CC1 + hydrogen atom, [H] | 468.6
C-H: [c]1ccc2ccc(C3CC3)cc2c1 + hydrogen atom, [H] | 471.3
C-H: [c]1ccc2cc(C3CC3)ccc2c1 + hydrogen atom, [H] | 471.9
C-H: [c]1cc(C2CC2)cc2ccccc12 + hydrogen atom, [H] | 472.2
C-H: [c]1cccc2cc(C3CC3)ccc12 + hydrogen atom, [H] | 472.5
C-C: [c]1ccc2ccccc2c1 + [CH]1CC1 | 472.6
C-H: [c]1c(C2CC2)ccc2ccccc12 + hydrogen atom, [H] | 472.7
C-H: [c]1cccc2ccc(C3CC3)cc12 + hydrogen atom, [H] | 472.9

COC(N)CCN:

C-O: methyl radical, [CH3] + NCCC(N)[O] | 348.1
C-C: [CH2]C(N)OC + [CH2]N | 348.8
C-O: methoxy radical, C[O] + N[CH]CCN | 356.8
C-N: [CH2]CC(N)OC + amino radical, [NH2] | 357.4
C-C: CO[CH]N + [CH2]CN | 362.6
C-N: CO[CH]CCN + amino radical, [NH2] | 366.6
C-H: COC(N)C[CH]N + hydrogen atom, [H] | 378.0
C-H: CO[C](N)CCN + hydrogen atom, [H] | 394.1
C-H: [CH2]OC(N)CCN + hydrogen atom, [H] | 399.2
N-H: COC(N)CC[NH] + hydrogen atom, [H] | 416.1
C-H: COC(N)[CH]CN + hydrogen atom, [H] | 421.0
N-H: COC([NH])CCN + hydrogen atom, [H] | 422.7